## Electron affinities of radicals (computed, gas phase, 298.15 K, from a machine-learned potential, ±0.6 kcal/mol)

radical	anion	electron affinity (kcal/mol)
FC1=Cc2cccc(-c3ccccc3)c2[N]1	Fc1cc2cccc(-c3ccccc3)c2[n-]1	64.9
FC1=Cc2cccc(Cl)c2[N]1	Fc1cc2cccc(Cl)c2[n-]1	67.7